One bond to hydrogen stretched or pressed, calculated positions (Å) and forces (eV/Å, ±0.009). Atoms in the order of the SMILES, hydrogens last

molecule       bond    relaxed length (Å)  length (Å)  force on H, away from its neighbour (eV/Å)  energy above the relaxed shape (eV)
CO/C(C)=N/CSC  C6–H15  1.09                1.31        -3.77                                       0.51
OC/C=C\Cl      O1–H6   0.96                1.06        -3.53                                       0.19

## CO/C(C)=N/CSC

19
positions, forces
C -1.45 -0.29 2.25 -0.03 0.01 0.03
O -1.87 0.43 1.09 0.05 -0.01 -0.01
C -1.14 0.20 -0.02 -0.13 0.13 0.02
C -1.65 1.01 -1.18 -0.04 0.00 0.03
N -0.17 -0.61 0.00 0.10 -0.08 -0.36
C 0.57 -0.81 -1.22 -1.92 0.23 -2.49
S 1.88 0.42 -1.48 -0.12 0.01 -0.13
C 2.89 0.04 -0.05 0.00 -0.02 0.01
H -2.14 0.02 3.04 0.02 -0.01 -0.03
H -1.52 -1.36 2.08 0.00 0.00 0.00
H -0.43 -0.03 2.51 0.01 0.00 0.01
H -2.05 0.35 -1.95 0.01 0.00 0.00
H -0.83 1.58 -1.61 0.00 0.00 -0.01
H -2.43 1.68 -0.85 0.01 -0.01 0.02
H -0.17 -0.75 -2.30 2.20 -0.23 3.06
H 1.04 -1.79 -1.19 -0.14 0.00 -0.17
H 3.75 0.71 -0.07 -0.02 0.00 -0.01
H 3.25 -0.99 -0.10 0.00 -0.01 0.01
H 2.33 0.19 0.87 0.00 0.00 0.02

## OC/C=C\Cl

10
positions, forces
O 0.47 -1.65 -1.03 -1.40 1.54 -2.74
C 0.75 -0.69 -0.02 -0.05 0.12 -0.09
C -0.51 -0.03 0.46 0.02 0.03 0.03
C -0.78 1.27 0.44 0.02 -0.03 -0.01
Cl 0.30 2.48 -0.15 0.00 0.01 0.00
H 0.04 -1.14 -1.85 1.43 -1.62 2.79
H 1.46 0.06 -0.37 0.00 0.00 0.02
H 1.21 -1.24 0.79 0.01 -0.04 0.01
H -1.28 -0.69 0.85 -0.01 -0.01 0.00
H -1.71 1.68 0.80 -0.02 0.01 0.00